Calculated electron affinities of radicals (isolated molecules, 298.15 K, from a machine-learned potential, ±0.5 kcal/mol):

radical            anion               electron affinity (kcal/mol)
[O]C1C=CC=CC=C1    [O-]C1C=CC=CC=C1    50.6
[O]CCC1C=CC=CC=C1  [O-]CCC1C=CC=CC=C1  47.2